Calculated conformers (gas phase, atoms numbered as in the SMILES, hydrogens last, machine-learned potential, ±0.1 kcal/mol)

N#C[C@@]1(C(F)F)C[C@@H](Oc2cnnc3ccccc23)CCS1

conformer  shape                                                                                                              energy above the lowest (kcal/mol)
1          C2-C3-C4-F5 -175°; C7-C8-O9-C10 -80°; C8-O9-C10-C11 -2°; C2 on C3 equatorial; C4 on C3 axial; O9 on C8 equatorial  0.00
2          C2-C3-C4-F5 -177°; C7-C8-O9-C10 -161°; C8-O9-C10-C11 3°; C2 on C3 equatorial; C4 on C3 axial; O9 on C8 equatorial  0.18
3          C2-C3-C4-F5 -59°; C7-C8-O9-C10 -158°; C8-O9-C10-C11 1°; C2 on C3 equatorial; C4 on C3 axial; O9 on C8 equatorial   1.90
4          C2-C3-C4-F5 58°; C7-C8-O9-C10 -165°; C8-O9-C10-C11 14°                                                             3.57

N#C[C@@]1(C(F)F)C[C@H](Oc2cnnc3ccccc23)CCS1

conformer  shape                                                                                                              energy above the lowest (kcal/mol)
1          C2-C3-C4-F5 61°; C7-C8-O9-C10 80°; C8-O9-C10-C11 2°; C2 on C3 axial; C4 on C3 equatorial; O9 on C8 equatorial      0.00
2          C2-C3-C4-F5 61°; C7-C8-O9-C10 79°; C8-O9-C10-C11 4°; C2 on C3 axial; C4 on C3 equatorial; O9 on C8 equatorial      0.28
3          C2-C3-C4-F5 178°; C7-C8-O9-C10 78°; C8-O9-C10-C11 4°; C2 on C3 axial; C4 on C3 equatorial; O9 on C8 equatorial     0.74
4          C2-C3-C4-F5 71°; C7-C8-O9-C10 78°; C8-O9-C10-C11 3°; C2 on C3 equatorial; C4 on C3 axial; O9 on C8 axial           1.81
5          C2-C3-C4-F5 179°; C7-C8-O9-C10 79°; C8-O9-C10-C11 -109°; C2 on C3 axial; C4 on C3 equatorial; O9 on C8 equatorial  3.03

CC(C)(C)[C@@H](C[N+](=O)[O-])C(=O)O

conformer  shape                                                                                             energy above the lowest (kcal/mol)
1          C1-C2-C5-C6 -171°; C2-C5-C6-N7 -167°; C5-C6-N7-O8 165°; C2-C5-C10-O11 -82°; C5-C10-O12-H25 -180°  0.00
2          C1-C2-C5-C6 -68°; C2-C5-C6-N7 -84°; C5-C6-N7-O8 -39°; C2-C5-C10-O11 -96°; C5-C10-O12-H25 -179°    1.45
3          C1-C2-C5-C6 -69°; C2-C5-C6-N7 66°; C5-C6-N7-O8 -132°; C2-C5-C10-O11 171°; C5-C10-O12-H25 -179°    4.03

CC(C)(C)c1ccc(C#N)cc1CN

conformer  shape                                                          energy above the lowest (kcal/mol)
1          C1-C2-C5-C6 -6°; C11-C12-C13-N14 80°; C12-C13-N14-H29 -61°     0.00
2          C1-C2-C5-C6 -125°; C11-C12-C13-N14 -30°; C12-C13-N14-H29 -68°  0.40
3          C1-C2-C5-C6 35°; C11-C12-C13-N14 110°; C12-C13-N14-H29 -176°   1.19
4          C1-C2-C5-C6 165°; C11-C12-C13-N14 100°; C12-C13-N14-H29 56°    2.52

CC(=O)[C@@H](Br)CCN(C)C

conformer  shape                                                                   energy above the lowest (kcal/mol)
1          C1-C2-C4-Br5 1°; C2-C4-C6-C7 -69°; C4-C6-C7-N8 53°; C6-C7-N8-C9 -158°   0.00
2          C1-C2-C4-Br5 94°; C2-C4-C6-C7 81°; C4-C6-C7-N8 -54°; C6-C7-N8-C9 -77°   0.06
3          C1-C2-C4-Br5 82°; C2-C4-C6-C7 61°; C4-C6-C7-N8 45°; C6-C7-N8-C9 -170°   0.24
4          C1-C2-C4-Br5 72°; C2-C4-C6-C7 174°; C4-C6-C7-N8 -55°; C6-C7-N8-C9 -72°  0.93

C/N=C(/N)CCCl

conformer  shape                                                    energy above the lowest (kcal/mol)
1          N2-C3-N4-H11 13°; N2-C3-C5-C6 92°; C3-C5-C6-Cl7 -180°    0.00
2          N2-C3-N4-H11 11°; N2-C3-C5-C6 178°; C3-C5-C6-Cl7 71°     0.05
3          N2-C3-N4-H11 11°; N2-C3-C5-C6 112°; C3-C5-C6-Cl7 -65°    0.85
4          N2-C3-N4-H11 -164°; N2-C3-C5-C6 -92°; C3-C5-C6-Cl7 -75°  1.75